## Electron affinities of radicals (calculated, gas phase, 298.15 K, from a machine-learned potential, ±2 kJ/mol)

radical: anion; electron affinity (kJ/mol)
[O]C(=O)CC(O)C(=O)CO: O=C([O-])CC(O)C(=O)CO; 419
O=C(O)[CH]C(O)C(=O)CO: O=C(O)[CH-]C(O)C(=O)CO; 268
O=C(O)C[C](O)C(=O)CO: O=C(O)C[C-](O)C(=O)CO; 238
O=C(O)CC(O)C(=O)[CH]O: O=C(O)CC(O)C(=O)[CH-]O; 176
C=C([N]C(C)=O)C1CO1: C=C([N-]C(C)=O)C1CO1; 251
[CH2]C(=O)NC(=C)C1CO1: C=C(NC([CH2-])=O)C1CO1; 174
[CH2]S(=O)(=O)COc1cnc2ncnnc2c1Cl: [CH2-]S(=O)(=O)COc1cnc2ncnnc2c1Cl; 295
CS(=O)(=O)[CH]Oc1cnc2ncnnc2c1Cl: CS(=O)(=O)[CH-]Oc1cnc2ncnnc2c1Cl; 286
COOC(=O)[CH]C(N)=O: COOC(=O)[CH-]C(N)=O; 282
COOC(=O)CC([NH])=O: COOC(=O)CC([NH-])=O; 326
COc1ccc([CH]C#N)cc1: COc1ccc([CH-]C#N)cc1; 170
N[C](Cc1ccccc1)C(=O)NCS: N[C-](Cc1ccccc1)C(=O)NCS; 142
NC(Cc1ccccc1)C(=O)[N]CS: NC(Cc1ccccc1)C(=O)[N-]CS; 304
NC(Cc1ccccc1)C(=O)NC[S]: NC(Cc1ccccc1)C(=O)NC[S-]; 251
CC(C)(C)CC([O])C(O)C1CO1: CC(C)(C)CC([O-])C(O)C1CO1; 270
CC(C)(C)CC(O)C([O])C1CO1: CC(C)(C)CC(O)C([O-])C1CO1; 269
CC(C)(C)c1cc([O])c(Br)o1: CC(C)(C)c1cc([O-])c(Br)o1; 190
O=C([CH]Cc1ccccc1)NCc1ccncc1: O=C([CH-]Cc1ccccc1)NCc1ccncc1; 190
O=C(CCc1ccccc1)[N]Cc1ccncc1: O=C(CCc1ccccc1)[N-]Cc1ccncc1; 306